Effects of one substituent (computed, gas phase, 298.15 K, machine-learned potential, ±0.02 eV)

**Bond dissociation enthalpy**

| substituent | molecule | product | bond dissociation enthalpy (eV) |
| --- | --- | --- | --- |
| amino | CC(=O)Oc1cnc(N)nc1 | CC(=O)Oc1[c]nc(N)nc1 + [H] | 4.653 |
| cyano | CC(=O)Oc1cnc(C#N)nc1 | CC(=O)Oc1[c]nc(C#N)nc1 + [H] | 4.700 |
| phenyl | CC(=O)Oc1cnc(-c2ccccc2)nc1 | CC(=O)Oc1[c]nc(-c2ccccc2)nc1 + [H] | 4.619 |
| methoxycarbonyl | COC(=O)c1ncc(OC(C)=O)cn1 | COC(=O)c1n[c]c(OC(C)=O)cn1 + [H] | 4.647 |
| trifluoromethyl | CC(=O)Oc1cnc(C(F)(F)F)nc1 | CC(=O)Oc1[c]nc(C(F)(F)F)nc1 + [H] | 4.696 |

| substituent | molecule | product | bond dissociation enthalpy (eV) |
| --- | --- | --- | --- |
| vinyl | C=Cc1cccc(C#CC)c1 | C=Cc1[c]ccc(C#CC)c1 + [H] | 4.876 |
| H | CC#Cc1ccccc1 (propynylbenzene) | CC#Cc1cc[c]cc1 + [H] | 4.897 |
| 4-methoxyphenyl | CC#Cc1cccc(-c2ccc(OC)cc2)c1 | CC#Cc1cc[c]c(-c2ccc(OC)cc2)c1 + [H] | 4.888 |
| formyl | CC#Cc1cccc(C=O)c1 | CC#Cc1cc[c]c(C=O)c1 + [H] | 4.937 |
| 4-cyanophenyl | CC#Cc1cccc(-c2ccc(C#N)cc2)c1 | CC#Cc1cc[c]c(-c2ccc(C#N)cc2)c1 + [H] | 4.895 |

**Proton affinity**

| substituent | molecule | product | proton affinity (eV) |
| --- | --- | --- | --- |
| chloromethyl | O=P(O)(O)Oc1cccc(CCl)c1 | OP(O)(=[OH+])Oc1cccc(CCl)c1 | 8.864 |
| cyclopropyl | O=P(O)(O)Oc1cccc(C2CC2)c1 | OP(O)(=[OH+])Oc1cccc(C2CC2)c1 | 8.942 |
| 2-thienyl | O=P(O)(O)Oc1cccc(-c2cccs2)c1 | OP(O)(=[OH+])Oc1cccc(-c2cccs2)c1 | 8.902 |
| trimethylsilyl | C[Si](C)(C)c1cccc(OP(=O)(O)O)c1 | C[Si](C)(C)c1cccc(OP(O)(O)=[OH+])c1 | 8.953 |
| cyclobutyl | O=P(O)(O)Oc1cccc(C2CCC2)c1 | OP(O)(=[OH+])Oc1cccc(C2CCC2)c1 | 8.946 |